## Electron affinities of radicals (calculated, isolated molecules, 298.15 K, from a machine-learned potential, ±0.5 kcal/mol)

radical: anion; electron affinity (kcal/mol)
[O]CCC#CCCl: [O-]CCC#CCCl; 51.3
CC#Cc1cc([S])no1: CC#Cc1cc([S-])no1; 64.9
CSC1=NC(C(=O)O)=C[N]1: CSc1nc(C(=O)O)c[n-]1; 75.9
C#CCC(O)(C#N)C[O]: C#CCC(O)(C#N)C[O-]; 76.2
CSc1nc(C([O])=O)c[nH]1: CSc1nc(C(=O)[O-])c[nH]1; 78.1
C#CCC([O])(C#N)CO: C#CCC([O-])(C#N)CO; 83.4
[C]#CCC(O)(C#N)CO: [C-]#CCC(O)(C#N)CO; 87.4